Conformers, computed (isolated molecules, atoms numbered as in the SMILES, hydrogens last, machine-learned potential, ±0.4 kJ/mol)

NC[C@@H]1CCC[C@](B(O)O)(C(N)=O)[C@@H]1Oc1cc(Br)ccc1N

| conformer | shape | relative energy (kJ/mol) |
| --- | --- | --- |
| 1 | H24-N1-C2-C3 75°; N1-C2-C3-C4 -71°; C6-C7-B8-O9 10°; C7-B8-O9-H35 -179°; C7-B8-O10-H36 9°; C2 on C3 equatorial; B8 on C7 axial; C11 on C7 equatorial; O15 on C14 axial; hydrogen bond O10-H···O13 1.95 Å; hydrogen bond N23-H···O13 2.00 Å | 0.0 |
| 2 | H24-N1-C2-C3 -70°; N1-C2-C3-C4 -67°; C6-C7-B8-O9 35°; C7-B8-O9-H35 175°; C7-B8-O10-H36 -6°; C2 on C3 axial; B8 on C7 equatorial; C11 on C7 axial; O15 on C14 equatorial; hydrogen bond O10-H···O13 1.96 Å; hydrogen bond N23-H···O13 2.15 Å | 15.4 |
| 3 | H24-N1-C2-C3 49°; N1-C2-C3-C4 179°; C6-C7-B8-O9 -68°; C7-B8-O9-H35 -9°; C7-B8-O10-H36 18°; C2 on C3 axial; B8 on C7 equatorial; C11 on C7 axial; O15 on C14 equatorial; hydrogen bond O9-H···O13 1.98 Å; hydrogen bond N12-H···N1 1.99 Å | 15.9 |
| 4 | H24-N1-C2-C3 -52°; N1-C2-C3-C4 -66°; C6-C7-B8-O9 131°; C7-B8-O9-H35 8°; C7-B8-O10-H36 -2°; C2 on C3 axial; B8 on C7 equatorial; C11 on C7 axial; O15 on C14 equatorial | 28.5 |
| 5 | H24-N1-C2-C3 62°; N1-C2-C3-C4 -165°; C6-C7-B8-O9 -69°; C7-B8-O9-H35 -7°; C7-B8-O10-H36 1°; hydrogen bond O9-H···O13 2.11 Å | 49.5 |

NC[C@@H]1CCC[C@](B(O)O)(C(N)=O)[C@H]1Oc1cc(Br)ccc1N

| conformer | shape | relative energy (kJ/mol) |
| --- | --- | --- |
| 1 | H24-N1-C2-C3 59°; N1-C2-C3-C4 -65°; C6-C7-B8-O9 147°; C7-B8-O9-H35 179°; C7-B8-O10-H36 -175°; C2 on C3 equatorial; B8 on C7 axial; C11 on C7 equatorial; O15 on C14 equatorial | 0.0 |
| 2 | H24-N1-C2-C3 -73°; N1-C2-C3-C4 -65°; C6-C7-B8-O9 139°; C7-B8-O9-H35 -179°; C7-B8-O10-H36 -179°; C2 on C3 equatorial; B8 on C7 axial; C11 on C7 equatorial; O15 on C14 equatorial; hydrogen bond N12-H···O10 2.17 Å | 7.1 |
| 3 | H24-N1-C2-C3 74°; N1-C2-C3-C4 -65°; C6-C7-B8-O9 11°; C7-B8-O9-H35 177°; C7-B8-O10-H36 -162°; hydrogen bond N12-H···O10 2.16 Å | 9.2 |
| 4 | H24-N1-C2-C3 58°; N1-C2-C3-C4 -64°; C6-C7-B8-O9 -115°; C7-B8-O9-H35 -176°; C7-B8-O10-H36 175°; C2 on C3 equatorial; B8 on C7 axial; C11 on C7 equatorial; O15 on C14 equatorial; hydrogen bond N12-H···O9 1.95 Å; hydrogen bond N23-H···O13 2.26 Å | 9.6 |
| 5 | H24-N1-C2-C3 -78°; N1-C2-C3-C4 -171°; C6-C7-B8-O9 -162°; C7-B8-O9-H35 -176°; C7-B8-O10-H36 176° | 15.5 |

NC[C@@H]1CCC[C@@H](/C=N\[C@@H]2Cc3cnsc3C2)C1

| conformer | shape | relative energy (kJ/mol) |
| --- | --- | --- |
| 1 | H19-N1-C2-C3 -173°; N1-C2-C3-C4 -173°; C6-C7-C8-N9 -166°; C8-N9-C10-C11 -114°; C2 on C3 equatorial; C8 on C7 axial | 0.0 |
| 2 | H19-N1-C2-C3 56°; N1-C2-C3-C4 -174°; C6-C7-C8-N9 -161°; C8-N9-C10-C11 -121°; C2 on C3 equatorial; C8 on C7 axial | 4.2 |
| 3 | H19-N1-C2-C3 -174°; N1-C2-C3-C4 -175°; C6-C7-C8-N9 -133°; C8-N9-C10-C11 -83°; C2 on C3 equatorial; C8 on C7 axial | 6.2 |
| 4 | H19-N1-C2-C3 -70°; N1-C2-C3-C4 -62°; C6-C7-C8-N9 -119°; C8-N9-C10-C11 61°; C2 on C3 axial; C8 on C7 equatorial | 8.5 |
| 5 | H19-N1-C2-C3 -163°; N1-C2-C3-C4 64°; C6-C7-C8-N9 -72°; C8-N9-C10-C11 -136°; C2 on C3 equatorial; C8 on C7 axial | 8.9 |

NC[C@@H]1CCC[C@@H](/C=N\[C@H]2Cc3cnsc3C2)C1

| conformer | shape | relative energy (kJ/mol) |
| --- | --- | --- |
| 1 | H19-N1-C2-C3 -172°; N1-C2-C3-C4 -173°; C6-C7-C8-N9 -168°; C8-N9-C10-C11 131°; C2 on C3 equatorial; C8 on C7 axial | 0.0 |
| 2 | H19-N1-C2-C3 57°; N1-C2-C3-C4 -174°; C6-C7-C8-N9 -74°; C8-N9-C10-C11 116°; C2 on C3 equatorial; C8 on C7 axial | 5.7 |
| 3 | H19-N1-C2-C3 56°; N1-C2-C3-C4 -175°; C6-C7-C8-N9 -130°; C8-N9-C10-C11 159°; C2 on C3 equatorial; C8 on C7 axial | 8.9 |
| 4 | H19-N1-C2-C3 60°; N1-C2-C3-C4 62°; C6-C7-C8-N9 -73°; C8-N9-C10-C11 111°; C2 on C3 equatorial; C8 on C7 axial | 10.0 |

NC[C@@H]1CCC[C@@H](CCCCO)C[C@@H]1Br

| conformer | shape | relative energy (kJ/mol) |
| --- | --- | --- |
| 1 | H16-N1-C2-C3 -85°; N1-C2-C3-C4 179°; C6-C7-C8-C9 -179°; C7-C8-C9-C10 59°; C8-C9-C10-C11 178° | 0.0 |
| 2 | H16-N1-C2-C3 -87°; N1-C2-C3-C4 179°; C6-C7-C8-C9 -175°; C7-C8-C9-C10 175°; C8-C9-C10-C11 180° | 1.1 |
| 3 | H16-N1-C2-C3 78°; N1-C2-C3-C4 -176°; C6-C7-C8-C9 -71°; C7-C8-C9-C10 -179°; C8-C9-C10-C11 -178° | 1.3 |
| 4 | H16-N1-C2-C3 -86°; N1-C2-C3-C4 179°; C6-C7-C8-C9 -177°; C7-C8-C9-C10 55°; C8-C9-C10-C11 59° | 3.2 |
| 5 | H16-N1-C2-C3 -73°; N1-C2-C3-C4 -65°; C6-C7-C8-C9 -175°; C7-C8-C9-C10 175°; C8-C9-C10-C11 -179° | 4.9 |

NC[C@@H]1CCC[C@@H](CNc2ccccc2)[C@@H](N)CC1

| conformer | shape | relative energy (kJ/mol) |
| --- | --- | --- |
| 1 | H20-N1-C2-C3 -168°; N1-C2-C3-C4 65°; C6-C7-C8-N9 -173°; C7-C8-N9-C10 82°; C8-N9-C10-C11 -10° | 0.0 |
| 2 | H20-N1-C2-C3 -72°; N1-C2-C3-C4 -64°; C6-C7-C8-N9 -78°; C7-C8-N9-C10 170°; C8-N9-C10-C11 18° | 7.6 |
| 3 | H20-N1-C2-C3 174°; N1-C2-C3-C4 -65°; C6-C7-C8-N9 173°; C7-C8-N9-C10 85°; C8-N9-C10-C11 166° | 7.8 |
| 4 | H20-N1-C2-C3 58°; N1-C2-C3-C4 -165°; C6-C7-C8-N9 -160°; C7-C8-N9-C10 61°; C8-N9-C10-C11 28°; hydrogen bond N9-H···N17 2.27 Å | 8.1 |
| 5 | H20-N1-C2-C3 -69°; N1-C2-C3-C4 -163°; C6-C7-C8-N9 -160°; C7-C8-N9-C10 61°; C8-N9-C10-C11 28°; hydrogen bond N9-H···N17 2.27 Å | 9.3 |